Proton affinities (computed, isolated molecules, 298.15 K, machine-learned potential, ±0.5 kcal/mol)

COC(=O)CN(C)C(=O)CC1CC1

{"ion_formed": "COC(=O)CN(C)C(=[OH+])CC1CC1", "atom": "O", "proton_affinity_kcal_per_mol": 224.5}

CC(C)(CO)C(=O)O

{"ion_formed": "CC(C)(CO)C(O)=[OH+]", "atom": "O", "proton_affinity_kcal_per_mol": 204.9}

C=CN(C)CC1CCC1

{"ion_formed": "C=C[NH+](C)CC1CCC1", "atom": "N", "proton_affinity_kcal_per_mol": 224.1}

C1=CC(c2ccco2)OOC1

{"ion_formed": "C1=CC(c2ccco2)O[OH+]C1", "atom": "O", "proton_affinity_kcal_per_mol": 191.8}
{"ion_formed": "C1=CC(c2ccco2)[OH+]OC1", "atom": "O", "proton_affinity_kcal_per_mol": 190.9}

CSC(CNC(C)=O)C(=O)NCO

{"ion_formed": "CSC(CNC(C)=[OH+])C(=O)NCO", "atom": "O", "proton_affinity_kcal_per_mol": 217.3}
{"ion_formed": "CSC(CNC(C)=O)C(=O)NC[OH2+]", "atom": "O", "proton_affinity_kcal_per_mol": 212.9}

CSc1nc[nH]n1

{"ion_formed": "CSc1n[nH]c[nH+]1", "atom": "N", "proton_affinity_kcal_per_mol": 217.5}
{"ion_formed": "CSc1nc[nH][nH+]1", "atom": "N", "proton_affinity_kcal_per_mol": 209.2}
{"ion_formed": "C[SH+]c1nc[nH]n1", "atom": "S", "proton_affinity_kcal_per_mol": 194.3}